Acidities, computed (gas phase, 298.15 K, machine-learned potential, ±2 kJ/mol)

C=CCC=CCS

ion formed,atom,deprotonation enthalpy (kJ/mol)
C=CCC=CC[S-],S,1472

C=CCC(CC=C)=NO

ion formed,atom,deprotonation enthalpy (kJ/mol)
C=CCC(CC=C)=N[O-],O,1504

CS(=O)(=O)C1COC1=O

ion formed,atom,deprotonation enthalpy (kJ/mol)
CS(=O)(=O)[C-]1COC1=O,C,1422
[CH2-]S(=O)(=O)C1COC1=O,C,1482